Calculated electron affinities of radicals (isolated molecules, 298.15 K, from a machine-learned potential, ±2 kJ/mol):

radical                             anion                                electron affinity (kJ/mol)
CC(C)C1=C(C=NO)[N]C=C1              CC(C)c1cc[n-]c1C=NO                  233.7
CC(C)c1cc[nH]c1C=N[O]               CC(C)c1cc[nH]c1C=N[O-]               205.6
CC(C)c1ccc(C[O])c2nsnc12            CC(C)c1ccc(C[O-])c2nsnc12            224.7
CC(C)c1ccc([NH])cc1[Si](C)(C)C      CC(C)c1ccc([NH-])cc1[Si](C)(C)C      161.1
CC(C)c1ccc(S(=O)(=O)[N]C2CCCN2)cc1  CC(C)c1ccc(S(=O)(=O)[N-]C2CCCN2)cc1  308.9